Heats of reaction, computed (isolated molecules, 298.15 K, ±0.7 kcal/mol)

reaction: type; reaction enthalpy (kcal/mol); Gibbs energy of reaction (kcal/mol)
CC(=O)NCC(C)(C)Cl + ClCl -> CC(C)(Cl)CNC(=O)CCl + Cl: chlorination of a saturated carbon; -26.7; -25.5
CC(=O)NCC(C)(C)Cl + ClCl -> CC(=O)NCC(C)(Cl)CCl + Cl: chlorination of a saturated carbon; -26.3; -25.6
CC(=O)NCC(C)(C)Cl -> CC(=O)NC=C(C)C + Cl: loss of hydrogen chloride; 15.8; 3.9
CC(=O)NCC(C)(C)Cl + O -> CC(=O)O + CC(C)(Cl)CN: hydrolysis of the C(=O)-N bond; 6.7; 5.6
CC(=O)NCC(C)(C)Cl -> C=C(C)CNC(C)=O + Cl: loss of hydrogen chloride; 19.6; 8.2
CC(=O)NCC(C)(C)Cl + C -> CC + CC(C)(Cl)CNC=O: exchange of groups with methane; 9.0; 8.8
CC(=O)NCC(C)(C)Cl + O -> CC(=O)NCC(C)(C)O + Cl: exchange of chlorine for hydroxyl; 4.2; 5.1
C#Cc1cccc(C=O)c1Cl + C -> C#C + Cc1cccc(C=O)c1Cl: exchange of groups with methane; 5.7; 5.6
C#Cc1cccc(C=O)c1Cl + C -> C#Cc1cccc(C)c1Cl + C=O: exchange of groups with methane; 9.1; 7.9
C#Cc1cccc(C=O)c1Cl + OO -> C#Cc1cccc(C(=O)O)c1Cl + O: oxidation of the C(=O)-H group with hydrogen peroxide; -83.4; -81.9
C#Cc1cccc(C=O)c1Cl + NO -> C#Cc1cccc(C=NO)c1Cl + O: oxime formation; -13.5; -12.2
C#Cc1cccc(C=O)c1Cl + C#N -> C#Cc1cccc(C(O)C#N)c1Cl: addition of hydrogen cyanide to the carbonyl group; -10.0; 1.4
C#Cc1cccc(C=O)c1Cl + CN -> C#Cc1cccc(C=NC)c1Cl + O: imine formation with methylamine; -6.4; -5.1
C#Cc1cccc(C=O)c1Cl + O -> C#Cc1cccc(C(O)O)c1Cl: hydration of the carbonyl group; -4.4; 7.1
C#Cc1cccc(C=O)c1Cl + ClCl -> C#Cc1ccc(Cl)c(C=O)c1Cl + Cl: chlorination of the aromatic ring; -23.1; -22.6